Calculated vibrations (isolated molecules, harmonic)

**N#CC/C=C/C=C/C=C/c1ccc([N+](=O)[O-])cc1, C14H12N2O2**

Vibrational wavenumbers, cm⁻¹: 13, 23, 32, 55, 63, 78, 106, 153, 156, 187, 208, 237, 255, 307, 328, 354, 375, 381, 416, 424, 495, 509, 527, 560, 641, 673, 690, 696, 757, 775, 838, 839, 844, 877, 879, 883, 902, 946, 964, 982, 992, 994, 1028, 1031, 1039, 1123, 1134, 1167, 1175, 1202, 1220, 1239, 1244, 1283, 1324, 1326, 1336, 1338, 1346, 1360, 1383, 1388, 1444, 1472, 1534, 1580, 1635, 1643, 1652, 1674, 1701, 2303, 3047, 3082, 3143, 3148, 3149, 3156, 3161, 3164, 3188, 3203, 3235, 3236
Zero-point energy: 602.0 kJ/mol
Entropy at 298.15 K (vibrations below 60 cm^-1 counted as 60): 558.8 J/(mol K)
Rotational constants (GHz): 2.118, 0.091, 0.087

**N#CC/C=C/C=C/C=C\c1ccc([N+](=O)[O-])cc1, C14H12N2O2**

Vibrational wavenumbers, cm⁻¹: 21, 30, 32, 58, 65, 93, 109, 147, 168, 182, 244, 254, 282, 288, 326, 358, 360, 416, 429, 465, 473, 522, 543, 595, 637, 671, 693, 729, 750, 776, 792, 817, 854, 870, 882, 885, 897, 961, 965, 988, 993, 1001, 1031, 1034, 1037, 1101, 1122, 1134, 1180, 1199, 1210, 1231, 1239, 1267, 1321, 1327, 1333, 1341, 1343, 1372, 1384, 1429, 1454, 1472, 1533, 1580, 1625, 1645, 1650, 1673, 1700, 2302, 3047, 3082, 3143, 3149, 3155, 3164, 3168, 3173, 3189, 3203, 3234, 3235
Zero-point energy: 603.1 kJ/mol
Entropy at 298.15 K (vibrations below 60 cm^-1 counted as 60): 555.1 J/(mol K)
Rotational constants (GHz): 0.649, 0.149, 0.124

**N#CC/C=C/C=C\C=C\c1ccc([N+](=O)[O-])cc1, C14H12N2O2**

Vibrational wavenumbers, cm⁻¹: 16, 29, 32, 56, 61, 79, 132, 141, 156, 180, 216, 228, 246, 302, 323, 356, 388, 415, 418, 445, 485, 522, 533, 631, 648, 665, 692, 695, 745, 770, 829, 841, 844, 858, 878, 887, 893, 958, 965, 983, 994, 997, 1015, 1031, 1042, 1057, 1124, 1134, 1175, 1202, 1230, 1238, 1250, 1293, 1300, 1324, 1340, 1350, 1356, 1371, 1383, 1435, 1461, 1472, 1534, 1579, 1622, 1644, 1648, 1674, 1698, 2301, 3048, 3083, 3146, 3152, 3163, 3171, 3173, 3187, 3187, 3203, 3235, 3236
Zero-point energy: 602.9 kJ/mol
Entropy at 298.15 K (vibrations below 60 cm^-1 counted as 60): 558.2 J/(mol K)
Rotational constants (GHz): 0.828, 0.135, 0.116

**N#CC/C=C/C=C/C=C/c1ccccc1, C14H13N**

Vibrational wavenumbers, cm⁻¹: 22, 34, 39, 75, 89, 134, 169, 174, 232, 239, 289, 308, 352, 369, 408, 411, 466, 514, 537, 627, 628, 681, 700, 754, 776, 847, 853, 856, 882, 896, 928, 948, 963, 986, 989, 1004, 1016, 1028, 1038, 1049, 1100, 1165, 1173, 1176, 1200, 1218, 1238, 1243, 1281, 1324, 1325, 1334, 1338, 1354, 1364, 1388, 1473, 1484, 1532, 1622, 1641, 1650, 1675, 1701, 2302, 3046, 3080, 3140, 3142, 3145, 3154, 3159, 3163, 3174, 3182, 3192, 3200, 3210
Zero-point energy: 595.7 kJ/mol
Entropy at 298.15 K (vibrations below 60 cm^-1 counted as 60): 504.1 J/(mol K)
Rotational constants (GHz): 2.570, 0.146, 0.138

**N#CC/C=C/C=C/C=C\c1ccccc1, C14H13N**

Vibrational wavenumbers, cm⁻¹: 29, 32, 42, 79, 100, 146, 150, 201, 220, 260, 294, 313, 357, 404, 416, 450, 465, 520, 543, 626, 663, 704, 716, 745, 777, 794, 831, 862, 882, 890, 940, 961, 964, 991, 992, 1007, 1017, 1031, 1037, 1049, 1097, 1106, 1173, 1180, 1200, 1209, 1231, 1239, 1266, 1320, 1327, 1331, 1339, 1357, 1370, 1446, 1473, 1480, 1531, 1616, 1632, 1652, 1673, 1700, 2303, 3046, 3080, 3141, 3145, 3154, 3162, 3164, 3171, 3175, 3183, 3192, 3200, 3209
Zero-point energy: 596.8 kJ/mol
Entropy at 298.15 K (vibrations below 60 cm^-1 counted as 60): 500.4 J/(mol K)
Rotational constants (GHz): 1.107, 0.218, 0.188

**N#CC/C=C/C=C\C=C/c1ccccc1, C14H13N**

Vibrational wavenumbers, cm⁻¹: 23, 35, 44, 61, 97, 148, 164, 197, 207, 246, 280, 354, 370, 409, 415, 442, 479, 555, 601, 626, 661, 704, 719, 751, 774, 795, 825, 844, 863, 885, 939, 964, 973, 992, 995, 1006, 1015, 1019, 1027, 1044, 1051, 1102, 1152, 1173, 1200, 1214, 1239, 1239, 1274, 1296, 1329, 1343, 1358, 1362, 1407, 1469, 1473, 1486, 1531, 1610, 1626, 1651, 1671, 1698, 2302, 3046, 3081, 3151, 3154, 3161, 3172, 3175, 3180, 3183, 3188, 3193, 3200, 3209
Zero-point energy: 597.5 kJ/mol
Entropy at 298.15 K (vibrations below 60 cm^-1 counted as 60): 500.1 J/(mol K)
Rotational constants (GHz): 1.892, 0.189, 0.177